Vibrations (calculated, isolated molecules, harmonic):

**c1coc(C[C@@]23NCS[C@]24CCCC[C@H]4CN3)c1, C14H20N2OS**

Frequencies (harmonic, cm-1): 40, 56, 72, 112, 141, 179, 229, 246, 264, 278, 302, 318, 356, 407, 418, 437, 465, 472, 502, 512, 581, 586, 612, 626, 646, 682, 686, 743, 770, 804, 812, 831, 844, 857, 874, 881, 889, 896, 904, 917, 947, 952, 962, 974, 998, 1024, 1028, 1039, 1068, 1078, 1096, 1104, 1115, 1120, 1131, 1143, 1173, 1180, 1196, 1214, 1231, 1241, 1251, 1253, 1260, 1283, 1288, 1312, 1324, 1332, 1344, 1353, 1370, 1381, 1403, 1406, 1426, 1441, 1469, 1478, 1495, 1497, 1507, 1512, 1518, 1543, 1553, 1633, 3015, 3026, 3029, 3040, 3049, 3060, 3074, 3077, 3082, 3089, 3099, 3106, 3117, 3139, 3166, 3258, 3269, 3290, 3497, 3503
Zero-point energy: 207.1 kcal/mol
Entropy at 298.15 K (vibrations below 60 cm^-1 counted as 60): 503.2 J/(mol K)
Rotational constants (GHz): 0.834, 0.280, 0.242

**NC(=O)C(=O)c1ccncc1, C7H6N2O2**

Frequencies (harmonic, cm-1): 37, 44, 138, 186, 282, 329, 353, 381, 410, 434, 508, 595, 612, 651, 675, 720, 745, 796, 871, 897, 993, 1006, 1006, 1012, 1092, 1100, 1108, 1236, 1254, 1261, 1356, 1399, 1440, 1526, 1599, 1602, 1639, 1728, 1776, 3181, 3184, 3216, 3247, 3599, 3740
Zero-point energy: 78.6 kcal/mol
Entropy at 298.15 K (vibrations below 60 cm^-1 counted as 60): 400.6 J/(mol K)
Rotational constants (GHz): 2.698, 0.735, 0.587

**FC(F)[C@@H]1COCC[C@@H]2CCCN[C@@H]21, C10H17F2NO**

Frequencies (harmonic, cm-1): 56, 102, 128, 141, 171, 205, 212, 257, 290, 323, 334, 375, 411, 428, 470, 488, 554, 571, 593, 664, 772, 800, 826, 849, 860, 883, 906, 931, 948, 974, 981, 994, 1048, 1055, 1077, 1094, 1110, 1118, 1148, 1158, 1175, 1178, 1193, 1209, 1250, 1261, 1273, 1276, 1305, 1320, 1323, 1350, 1355, 1370, 1378, 1387, 1391, 1399, 1411, 1415, 1423, 1430, 1437, 1486, 1497, 1497, 1510, 1516, 1516, 1523, 2936, 2937, 3001, 3018, 3032, 3034, 3037, 3042, 3044, 3072, 3077, 3084, 3087, 3092, 3094, 3104, 3562
Zero-point energy: 171.0 kcal/mol
Entropy at 298.15 K (vibrations below 60 cm^-1 counted as 60): 453.5 J/(mol K)
Rotational constants (GHz): 0.855, 0.649, 0.436

**FC(F)[C@@H]1COCC[C@@H]2CCCN[C@H]21, C10H17F2NO**

Frequencies (harmonic, cm-1): 69, 74, 101, 139, 176, 203, 222, 280, 303, 337, 345, 355, 395, 414, 458, 492, 531, 548, 589, 609, 716, 816, 827, 845, 870, 907, 918, 928, 975, 986, 1014, 1019, 1043, 1075, 1082, 1107, 1126, 1137, 1141, 1161, 1162, 1179, 1195, 1206, 1254, 1260, 1274, 1292, 1308, 1324, 1336, 1346, 1355, 1379, 1380, 1388, 1391, 1401, 1409, 1414, 1424, 1428, 1438, 1485, 1486, 1494, 1504, 1510, 1514, 1525, 2927, 2940, 3001, 3004, 3005, 3022, 3034, 3040, 3052, 3070, 3082, 3085, 3092, 3095, 3128, 3130, 3517
Zero-point energy: 171.0 kcal/mol
Entropy at 298.15 K (vibrations below 60 cm^-1 counted as 60): 457.3 J/(mol K)
Rotational constants (GHz): 0.884, 0.594, 0.394

**CCOc1nnc2c(n1)[C@@H]([N+](=O)[O-])C[C@H](CC)C2, C11H16N4O3**

Frequencies (harmonic, cm-1): 32, 46, 69, 70, 77, 102, 115, 130, 140, 178, 223, 246, 266, 281, 310, 314, 352, 365, 405, 420, 450, 485, 495, 540, 621, 644, 672, 729, 764, 776, 798, 812, 820, 835, 867, 896, 909, 939, 946, 996, 1023, 1026, 1076, 1095, 1105, 1106, 1141, 1145, 1174, 1187, 1187, 1228, 1264, 1267, 1282, 1308, 1311, 1328, 1341, 1349, 1377, 1388, 1394, 1400, 1410, 1422, 1427, 1431, 1476, 1488, 1490, 1495, 1498, 1507, 1510, 1516, 1530, 1575, 1603, 1615, 3011, 3018, 3026, 3040, 3041, 3054, 3065, 3067, 3101, 3108, 3112, 3116, 3123, 3130, 3136, 3145
Zero-point energy: 174.3 kcal/mol
Entropy at 298.15 K (vibrations below 60 cm^-1 counted as 60): 555.7 J/(mol K)
Rotational constants (GHz): 0.781, 0.239, 0.197

**CS(=O)(=O)/C=C/C(=O)OCS, C5H8O4S2**

Frequencies (harmonic, cm-1): 29, 46, 85, 95, 120, 172, 202, 223, 250, 300, 312, 340, 351, 421, 488, 518, 522, 696, 704, 741, 778, 808, 823, 882, 937, 976, 988, 997, 1004, 1088, 1164, 1195, 1253, 1303, 1320, 1354, 1375, 1386, 1460, 1462, 1469, 1685, 1779, 2715, 3061, 3110, 3165, 3178, 3184, 3198, 3213
Zero-point energy: 84.2 kcal/mol
Entropy at 298.15 K (vibrations below 60 cm^-1 counted as 60): 466.3 J/(mol K)
Rotational constants (GHz): 2.485, 0.288, 0.287